# Conformers (computed, isolated molecules, atoms numbered as in the SMILES, hydrogens last, ±0.1 kcal/mol)

## C[Si](C)(C)[C@@H]1CCC[C@H]2CCN[C@@H]21

{"conformer": "1", "shape": "C1-Si2-C5-C6 -153°; Si2 on C5 axial; C10 on C9 equatorial; N12 on C13 equatorial", "delta_e_kcal_per_mol": 0.00}
{"conformer": "2", "shape": "C1-Si2-C5-C6 -49°", "delta_e_kcal_per_mol": 2.09}
{"conformer": "3", "shape": "C1-Si2-C5-C6 -165°", "delta_e_kcal_per_mol": 3.92}

## COC[SiH2]OCc1cccs1

{"conformer": "1", "shape": "C1-O2-C3-Si4 -174°; O2-C3-Si4-O5 73°; C3-Si4-O5-C6 -47°; Si4-O5-C6-C7 89°; O5-C6-C7-C8 -136°", "delta_e_kcal_per_mol": 0.00}
{"conformer": "2", "shape": "C1-O2-C3-Si4 -164°; O2-C3-Si4-O5 67°; C3-Si4-O5-C6 -57°; Si4-O5-C6-C7 94°; O5-C6-C7-C8 21°", "delta_e_kcal_per_mol": 0.30}
{"conformer": "3", "shape": "C1-O2-C3-Si4 -179°; O2-C3-Si4-O5 55°; C3-Si4-O5-C6 72°; Si4-O5-C6-C7 -54°; O5-C6-C7-C8 -65°", "delta_e_kcal_per_mol": 0.49}
{"conformer": "4", "shape": "C1-O2-C3-Si4 -176°; O2-C3-Si4-O5 -172°; C3-Si4-O5-C6 -79°; Si4-O5-C6-C7 55°; O5-C6-C7-C8 70°", "delta_e_kcal_per_mol": 0.72}
{"conformer": "5", "shape": "C1-O2-C3-Si4 84°; O2-C3-Si4-O5 68°; C3-Si4-O5-C6 -57°; Si4-O5-C6-C7 -57°; O5-C6-C7-C8 115°", "delta_e_kcal_per_mol": 1.33}